Conformers of CC(=O)N[C@@H]1CC[C@@H]2[C@H](C1)OSCC[C@@H]2N(C)c1cnc[nH]1 (calculated, gas phase, atoms numbered as in the SMILES, hydrogens last, from a machine-learned potential, ±0.004 eV)

conformer: shape | energy above the lowest (eV)
1: C1-C2-N4-C5 180°; C2-N4-C5-C6 62°; C14-C15-N16-C17 47°; C15-N16-C18-C19 -60°; N4 on C5 equatorial; C15 on C8 equatorial; O11 on C9 axial | 0.000
2: C1-C2-N4-C5 176°; C2-N4-C5-C6 -77°; C14-C15-N16-C17 63°; C15-N16-C18-C19 -102°; N4 on C5 equatorial; C15 on C8 equatorial; O11 on C9 axial | 0.003
3: C1-C2-N4-C5 179°; C2-N4-C5-C6 -78°; C14-C15-N16-C17 -36°; C15-N16-C18-C19 -124°; N4 on C5 equatorial; C15 on C8 equatorial; O11 on C9 axial | 0.094